# Acidities of COC(=O)c1ccc(NC(C)=O)o1, calculated (isolated molecules, 298.15 K, ±2 kJ/mol)

ion formed	atom	deprotonation enthalpy (kJ/mol)
COC(=O)c1ccc([N-]C(C)=O)o1	N	1403.4
[CH2-]C(=O)Nc1ccc(C(=O)OC)o1	C	1501.0